Relaxed molecules: computed positions (Å); atoms in the order of the SMILES, hydrogens last

Positions:
N1 3.840 -2.260 -0.337
C2 3.392 -0.991 -0.263
O3 3.883 -0.169 0.502
C4 2.259 -0.608 -1.191
C5 1.148 0.084 -0.445
O6 1.535 1.111 0.347
C7 -0.137 -0.268 -0.615
C8 -1.334 0.313 -0.013
C9 -1.330 1.421 0.848
C10 -2.514 1.911 1.383
C11 -3.719 1.301 1.065
Cl12 -5.194 1.909 1.742
C13 -3.758 0.206 0.213
C14 -2.569 -0.274 -0.317
H15 4.579 -2.544 0.279
H16 3.397 -2.939 -0.924
H17 2.686 0.089 -1.917
H18 1.867 -1.465 -1.732
H19 2.482 0.989 0.538
H20 -0.311 -1.090 -1.296
H21 -0.397 1.899 1.098
H22 -2.504 2.763 2.046
H23 -4.703 -0.258 -0.030
H24 -2.599 -1.128 -0.982

Bonds of each atom but hydrogen, with their lengths:
N1: C2 1.348, H15 1.003, H16 1.001
C2: N1 1.348, O3 1.226, C4 1.514
O3: C2 1.226
C4: C2 1.514, C5 1.507, H17 1.093, H18 1.087
C5: C4 1.507, O6 1.353, C7 1.343
O6: C5 1.353, H19 0.974
C7: C5 1.343, C8 1.460, H20 1.082
C8: C7 1.460, C9 1.403, C14 1.401
C9: C8 1.403, C10 1.389, H21 1.078
C10: C9 1.389, C11 1.388, H22 1.080
C11: C10 1.388, Cl12 1.733, C13 1.388
Cl12: C11 1.733
C13: C11 1.388, C14 1.387, H23 1.080
C14: C8 1.401, C13 1.387, H24 1.083

Double bonds: C2=O3, C5=C7
Aromatic bonds: C8:C9, C8:C14, C9:C10, C10:C11, C11:C13, C13:C14

SMILES: NC(=O)C/C(O)=C/c1ccc(Cl)cc1

Positions:
O1 1.200 1.193 -2.989
N2 1.643 1.632 -1.957
C3 1.672 0.655 -0.826
C4 0.957 1.322 0.359
C5 -0.536 1.430 0.189
C6 -1.391 0.577 0.887
C7 -2.770 0.664 0.725
C8 -3.313 1.607 -0.140
C9 -2.469 2.467 -0.836
C10 -1.092 2.380 -0.671
C11 1.161 -0.726 -1.198
C12 1.318 -1.716 -0.086
C13 0.354 -2.502 0.479
C14 0.849 -3.340 1.518
C15 2.186 -3.175 1.726
S16 2.845 -2.006 0.660
H17 2.738 0.619 -0.574
H18 1.184 0.740 1.252
H19 1.392 2.313 0.495
H20 -0.971 -0.157 1.562
H21 -3.419 -0.001 1.278
H22 -4.384 1.677 -0.267
H23 -2.883 3.208 -1.504
H24 -0.443 3.059 -1.208
H25 0.105 -0.666 -1.461
H26 1.687 -1.068 -2.090
H27 -0.677 -2.476 0.158
H28 0.242 -4.033 2.081
H29 2.819 -3.675 2.439

Bonds of each atom but hydrogen, with their lengths:
O1: N2 1.206
N2: O1 1.206, C3 1.495
C3: N2 1.495, C4 1.536, C11 1.519, H17 1.096
C4: C3 1.536, C5 1.507, H18 1.090, H19 1.091
C5: C4 1.507, C6 1.395, C10 1.397
C6: C5 1.395, C7 1.391, H20 1.082
C7: C6 1.391, C8 1.390, H21 1.081
C8: C7 1.390, C9 1.392, H22 1.081
C9: C8 1.392, C10 1.390, H23 1.080
C10: C5 1.397, C9 1.390, H24 1.082
C11: C3 1.519, C12 1.497, H25 1.090, H26 1.091
C12: C11 1.497, C13 1.366, S16 1.724
C13: C12 1.366, C14 1.424, H27 1.080
C14: C13 1.424, C15 1.363, H28 1.080
C15: C14 1.363, S16 1.714, H29 1.077
S16: C12 1.724, C15 1.714

Double bond: O1=N2
Aromatic bonds: C5:C6, C5:C10, C6:C7, C7:C8, C8:C9, C9:C10, C12:C13, C12:S16, C13:C14, C14:C15, C15:S16

SMILES: O=N[C@@H](Cc1ccccc1)Cc1cccs1

Positions:
C1 -1.525 -1.421 -0.451
Si2 0.263 -1.759 -0.054
C3 0.902 -3.215 -1.037
C4 0.433 -2.100 1.773
C5 1.359 -0.294 -0.571
N6 1.077 0.999 0.061
C7 1.292 1.173 1.373
O8 0.992 2.179 2.011
C9 0.624 2.118 -0.755
C10 -0.869 2.130 -1.076
C11 -1.753 2.622 0.061
O12 -1.710 1.806 1.215
H13 -2.131 -2.288 -0.185
H14 -1.891 -0.565 0.119
H15 -1.677 -1.225 -1.514
H16 1.948 -3.422 -0.808
H17 0.824 -3.034 -2.110
H18 0.329 -4.116 -0.812
H19 0.017 -1.292 2.376
H20 -0.116 -3.010 2.024
H21 1.472 -2.250 2.068
H22 2.412 -0.555 -0.418
H23 1.245 -0.156 -1.647
H24 1.768 0.306 1.850
H25 0.895 3.030 -0.223
H26 1.198 2.082 -1.682
H27 -1.020 2.802 -1.926
H28 -1.190 1.138 -1.395
H29 -2.790 2.635 -0.273
H30 -1.475 3.651 0.313
H31 -0.900 2.033 1.693

Bonds of each atom but hydrogen, with their lengths:
C1: Si2 1.862, H13 1.091, H14 1.092, H15 1.092
Si2: C1 1.862, C3 1.869, C4 1.866, C5 1.901
C3: Si2 1.869, H16 1.091, H17 1.091, H18 1.091
C4: Si2 1.866, H19 1.091, H20 1.092, H21 1.090
C5: Si2 1.901, N6 1.467, H22 1.096, H23 1.091
N6: C5 1.467, C7 1.341, C9 1.457
C7: N6 1.341, O8 1.228, H24 1.098
O8: C7 1.228
C9: N6 1.457, C10 1.527, H25 1.090, H26 1.091
C10: C9 1.527, C11 1.522, H27 1.094, H28 1.090
C11: C10 1.522, O12 1.414, H29 1.090, H30 1.095
O12: C11 1.414, H31 0.968

Double bond: C7=O8

SMILES: C[Si](C)(C)CN(C=O)CCCO

Positions:
C1 1.176 -2.833 -2.073
C2 0.507 -1.806 -1.549
C3 0.386 -1.552 -0.079
C4 0.983 -0.209 0.346
C5 2.439 -0.053 -0.045
C6 3.378 -0.935 0.722
O7 3.050 -1.675 1.619
O8 0.313 0.876 -0.297
C9 -0.916 1.253 0.157
C10 -1.542 2.251 -0.592
C11 -2.784 2.732 -0.210
C12 -3.422 2.223 0.920
C13 -2.795 1.231 1.659
C14 -1.545 0.737 1.287
H15 1.233 -2.983 -3.141
H16 1.674 -3.557 -1.439
H17 0.018 -1.098 -2.207
H18 0.884 -2.339 0.486
H19 -0.668 -1.558 0.203
H20 0.903 -0.103 1.430
H21 2.580 -0.248 -1.111
H22 2.754 0.981 0.119
H23 4.438 -0.862 0.422
H24 -1.034 2.637 -1.464
H25 -3.257 3.506 -0.798
H26 -4.391 2.595 1.216
H27 -3.277 0.825 2.537
H28 -1.086 -0.037 1.882

Bonds of each atom but hydrogen, with their lengths:
C1: C2 1.333, H15 1.080, H16 1.084
C2: C1 1.333, C3 1.497, H17 1.083
C3: C2 1.497, C4 1.530, H18 1.089, H19 1.091
C4: C3 1.530, C5 1.516, O8 1.428, H20 1.092
C5: C4 1.516, C6 1.499, H21 1.093, H22 1.093
C6: C5 1.499, O7 1.208, H23 1.104
O7: C6 1.208
O8: C4 1.428, C9 1.363
C9: O8 1.363, C10 1.396, C14 1.392
C10: C9 1.396, C11 1.386, H24 1.080
C11: C10 1.386, C12 1.394, H25 1.081
C12: C11 1.394, C13 1.387, H26 1.079
C13: C12 1.387, C14 1.395, H27 1.081
C14: C9 1.392, C13 1.395, H28 1.079

Double bonds: C1=C2, C6=O7
Aromatic bonds: C9:C10, C9:C14, C10:C11, C11:C12, C12:C13, C13:C14

SMILES: C=CC[C@@H](CC=O)Oc1ccccc1

Positions:
C1 1.969 1.469 2.598
C2 1.017 1.140 1.487
C3 1.033 -0.048 0.867
C4 0.150 -0.582 -0.185
C5 0.727 -1.297 -1.238
C6 -0.055 -1.845 -2.241
C7 -1.442 -1.703 -2.186
C8 -2.261 -2.274 -3.216
N9 -2.918 -2.737 -4.049
C10 -2.035 -1.016 -1.125
C11 -1.241 -0.463 -0.132
C12 0.048 2.241 1.146
F13 0.581 3.439 1.412
F14 -1.076 2.151 1.882
F15 -0.319 2.256 -0.135
H16 1.425 1.772 3.493
H17 2.625 2.293 2.325
H18 2.574 0.599 2.842
H19 1.818 -0.729 1.179
H20 1.802 -1.413 -1.276
H21 0.397 -2.384 -3.061
H22 -3.110 -0.923 -1.082
H23 -1.707 0.056 0.692

Bonds of each atom but hydrogen, with their lengths:
C1: C2 1.500, H16 1.090, H17 1.088, H18 1.087
C2: C1 1.500, C3 1.340, C12 1.506
C3: C2 1.340, C4 1.474, H19 1.085
C4: C3 1.474, C5 1.397, C11 1.397
C5: C4 1.397, C6 1.385, H20 1.082
C6: C5 1.385, C7 1.395, H21 1.080
C7: C6 1.395, C8 1.434, C10 1.396
C8: C7 1.434, N9 1.158
N9: C8 1.158
C10: C7 1.396, C11 1.386, H22 1.080
C11: C4 1.397, C10 1.386, H23 1.080
C12: C2 1.506, F13 1.338, F14 1.347, F15 1.333
F13: C12 1.338
F14: C12 1.347
F15: C12 1.333

Double bond: C2=C3
Triple bond: C8#N9
Aromatic bonds: C4:C5, C4:C11, C5:C6, C6:C7, C7:C10, C10:C11

SMILES: C/C(=C/c1ccc(C#N)cc1)C(F)(F)F

Positions:
C1 5.018 0.211 -0.038
S2 4.040 0.341 -1.544
O3 3.859 -1.037 -2.054
C4 2.529 0.810 -0.747
C5 1.462 0.007 -0.842
C6 0.166 0.320 -0.280
C7 -0.871 -0.533 -0.352
C8 -2.206 -0.306 0.200
C9 -2.650 0.936 0.662
C10 -3.931 1.049 1.180
N11 -4.796 0.033 1.270
C12 -4.372 -1.150 0.821
C13 -3.109 -1.365 0.282
H14 6.026 -0.060 -0.341
H15 4.578 -0.566 0.582
H16 5.025 1.172 0.475
H17 2.516 1.783 -0.269
H18 1.588 -0.935 -1.367
H19 0.058 1.274 0.223
H20 -0.717 -1.490 -0.839
H21 -2.020 1.813 0.610
H22 -4.287 2.006 1.540
H23 -5.078 -1.967 0.894
H24 -2.829 -2.350 -0.064

Bonds of each atom but hydrogen, with their lengths:
C1: S2 1.800, H14 1.087, H15 1.087, H16 1.089
S2: C1 1.800, O3 1.480, C4 1.772
O3: S2 1.480
C4: S2 1.772, C5 1.339, H17 1.084
C5: C4 1.339, C6 1.447, H18 1.086
C6: C5 1.447, C7 1.345, H19 1.084
C7: C6 1.345, C8 1.462, H20 1.085
C8: C7 1.462, C9 1.398, C13 1.394
C9: C8 1.398, C10 1.386, H21 1.081
C10: C9 1.386, N11 1.337, H22 1.083
N11: C10 1.337, C12 1.334
C12: N11 1.334, C13 1.390, H23 1.082
C13: C8 1.394, C12 1.390, H24 1.081

Double bonds: S2=O3, C4=C5, C6=C7
Aromatic bonds: C8:C9, C8:C13, C9:C10, C10:N11, N11:C12, C12:C13

SMILES: C[S@@](=O)/C=C/C=C/c1ccncc1

Positions:
F1 4.386 -1.357 -0.275
C2 3.076 -1.075 -0.170
C3 2.458 -1.219 1.056
C4 1.102 -0.929 1.151
C5 0.383 -0.501 0.037
C6 -1.059 -0.174 0.173
N7 -1.838 -0.022 -1.063
C8 -1.590 1.152 -0.232
C9 -2.716 1.766 0.536
F10 -3.453 2.566 -0.279
F11 -3.555 0.800 1.003
C12 1.037 -0.370 -1.187
C13 2.392 -0.656 -1.299
H14 3.028 -1.557 1.910
H15 0.600 -1.040 2.103
H16 -1.563 -0.641 1.010
H17 -2.784 -0.353 -0.907
H18 -0.907 1.876 -0.659
H19 -2.386 2.364 1.384
H20 0.471 -0.064 -2.056
H21 2.915 -0.569 -2.239

Bonds of each atom but hydrogen, with their lengths:
F1: C2 1.344
C2: F1 1.344, C3 1.380, C13 1.385
C3: C2 1.380, C4 1.390, H14 1.081
C4: C3 1.390, C5 1.393, H15 1.082
C5: C4 1.393, C6 1.485, C12 1.394
C6: C5 1.485, N7 1.469, C8 1.485, H16 1.083
N7: C6 1.469, C8 1.460, H17 1.014
C8: C6 1.485, N7 1.460, C9 1.495, H18 1.083
C9: C8 1.495, F10 1.359, F11 1.362, H19 1.089
F10: C9 1.359
F11: C9 1.362
C12: C5 1.394, C13 1.389, H20 1.081
C13: C2 1.385, C12 1.389, H21 1.079

Aromatic bonds: C2:C3, C2:C13, C3:C4, C4:C5, C5:C12, C12:C13

SMILES: Fc1ccc([C@@H]2N[C@H]2C(F)F)cc1